Electron affinities of radicals (computed, isolated molecules, 298.15 K, from a machine-learned potential, ±2 kJ/mol):

| radical | anion | electron affinity (kJ/mol) |
| --- | --- | --- |
| O=[N+]([O-])C1CCCSCC1C#CC1=C[N]N=C1 | O=[N+]([O-])C1CCCSCC1C#Cc1cn[n-]c1 | 317.7 |
| O=[N+]([O-])C1CCC2=C(C=C[N]2)C1 | O=[N+]([O-])C1CCc2[n-]ccc2C1 | 240.4 |